Computed reaction thermochemistry (gas phase, 298.15 K, machine-learned potential, ±3 kJ/mol)

| reaction | type | heat of reaction (kJ/mol) |
| --- | --- | --- |
| CN(CCCl)C(=O)CC1CO1 + ClCl ⇌ CN(CCCl)C(=O)CC1OC1Cl + Cl | chlorination of a saturated carbon | -130 |
| CN(CCCl)C(=O)CC1CO1 + C ⇌ CC(=O)N(C)CCCl + CC1CO1 | exchange of groups with methane | 7 |
| O=C(CC(F)(F)F)OCCc1ccccc1 + C ⇌ CC(=O)OCCc1ccccc1 + CC(F)(F)F | exchange of groups with methane | -14 |
| O=C(CC(F)(F)F)OCCc1ccccc1 + ClCl ⇌ O=C(OCCc1ccccc1)C(Cl)C(F)(F)F + Cl | chlorination of a saturated carbon | -89 |
| C#CCNC(=O)c1cccc(C=C)c1 + Cl ⇌ C#CCNC(=O)c1cccc(C(C)Cl)c1 | addition of hydrogen chloride to the C=C bond | -60 |
| C#CCNC(=O)c1cccc(C=C)c1 + O[N+](=O)[O-] ⇌ C#CCNC(=O)c1cc(C=C)cc([N+](=O)[O-])c1 + O | nitration of the aromatic ring with nitric acid | -125 |
| O=C(O)c1ccc(CCl)s1 + ClCl ⇌ O=C(O)c1ccc(C(Cl)Cl)s1 + Cl | chlorination of a saturated carbon | -104 |
| O=C(O)c1ccc(CCl)s1 + O[N+](=O)[O-] ⇌ O=C(O)c1cc([N+](=O)[O-])c(CCl)s1 + O | nitration of the aromatic ring with nitric acid | -110 |
| O=C(CC1CC1)NCO + ClCl ⇌ O=C(CC1(Cl)CC1)NCO + Cl | chlorination of a saturated carbon | -122 |
| O=C(CC1CC1)NCO + O ⇌ NCO + O=C(O)CC1CC1 | hydrolysis of the C(=O)-N bond | 27 |
| CC(=O)Nc1coc(N)n1 + ClCl ⇌ Nc1nc(NC(=O)CCl)co1 + Cl | chlorination of a saturated carbon | -111 |
| CC(=O)Nc1coc(N)n1 + O ⇌ CC(=O)O + Nc1coc(N)n1 | hydrolysis of the C(=O)-N bond | 20 |
| C=C(C)CC#Cc1cccs1 + BrBr ⇌ CC(Br)(CBr)CC#Cc1cccs1 | addition of bromine to the C=C bond | -124 |
| C=C(C)CC#Cc1cccs1 + C=CC=C ⇌ CC1(CC#Cc2cccs2)CC=CCC1 | Diels-Alder reaction with 1,3-butadiene | -169 |
| C#CC1CN(N)CCO1 + [H][H] ⇌ C=CC1CN(N)CCO1 | hydrogenation of the C#C bond to C=C | -181 |
| C#CC1CN(N)CCO1 + ClCl ⇌ C#CC1CN(N)C(Cl)CO1 + Cl | chlorination of a saturated carbon | -142 |
| NCc1csc(C(F)(F)F)n1 + ClCl ⇌ NC(Cl)c1csc(C(F)(F)F)n1 + Cl | chlorination of a saturated carbon | -136 |
| NCc1csc(C(F)(F)F)n1 + O[N+](=O)[O-] ⇌ NCc1nc(C(F)(F)F)sc1[N+](=O)[O-] + O | nitration of the aromatic ring with nitric acid | -89 |
| CSc1cnc(C(C)=O)nc1 + C ⇌ CC=O + CSc1cnc(C)nc1 | exchange of groups with methane | 19 |
| CSc1cnc(C(C)=O)nc1 + C ⇌ CC + CSc1cnc(C=O)nc1 | exchange of groups with methane | 40 |
| CSCC=NCBr + ClCl ⇌ CSC(Cl)C=NCBr + Cl | chlorination of a saturated carbon | -109 |
| CSCC=NCBr + Cl ⇌ CSCC=NCCl + Br | exchange of bromine for chlorine | 9 |